**Interaction energies (calculated, gas phase, molecules kept rigid in the shapes that they have in contact, zero with the same shapes far apart, from a machine-learned potential, ±0.4 kJ/mol)**

FC(F)CS and c1ccsc1, S···C:

| distance (Å) | energy (kJ/mol) |
| --- | --- |
| 3.12 | -9 |
| 3.32 | -18 |
| 3.52 | -20 |
| 3.72 | -19 |
| 3.92 | -16 |
| 4.22 | -13 |
| 4.52 | -10 |
| 5.02 | -6 |
| 5.52 | -4 |
| 6.52 | -2 |
| 7.52 | -1 |
| 9.52 | 0 |

CC1C=CC=C1 and CNC(C)=O, C···N:

| distance (Å) | energy (kJ/mol) |
| --- | --- |
| 3.12 | -12 |
| 3.32 | -20 |
| 3.52 | -22 |
| 3.72 | -20 |
| 3.92 | -18 |
| 4.22 | -14 |
| 4.52 | -11 |
| 5.02 | -7 |
| 5.52 | -4 |
| 6.52 | -2 |
| 7.52 | -1 |
| 9.52 | 0 |

CC#N and O=S=O, N···S:

| distance (Å) | energy (kJ/mol) |
| --- | --- |
| 2.70 | -9 |
| 2.90 | -17 |
| 3.10 | -19 |
| 3.30 | -18 |
| 3.50 | -16 |
| 3.80 | -12 |
| 4.10 | -9 |
| 4.60 | -6 |
| 5.10 | -4 |
| 6.10 | -2 |
| 7.10 | -1 |
| 9.10 | 0 |

N#N and C=CC=O, N···C:

| distance (Å) | energy (kJ/mol) |
| --- | --- |
| 2.96 | -1 |
| 3.16 | -4 |
| 3.36 | -5 |
| 3.56 | -4 |
| 3.76 | -4 |
| 4.06 | -3 |
| 4.36 | -2 |
| 4.86 | -1 |
| 5.36 | -1 |
| 6.36 | 0 |
| 7.36 | 0 |
| 9.36 | 0 |

N#CC/C=C/Cl and CSC, C···S:

| distance (Å) | energy (kJ/mol) |
| --- | --- |
| 3.22 | -11 |
| 3.42 | -20 |
| 3.62 | -22 |
| 3.82 | -21 |
| 4.02 | -19 |
| 4.32 | -15 |
| 4.62 | -11 |
| 5.12 | -7 |
| 5.62 | -4 |
| 6.62 | -2 |
| 7.62 | -1 |
| 9.62 | 0 |

C#C and FC(F)F, C···C:

| distance (Å) | energy (kJ/mol) |
| --- | --- |
| 3.09 | -4 |
| 3.29 | -8 |
| 3.49 | -9 |
| 3.69 | -8 |
| 3.89 | -7 |
| 4.19 | -6 |
| 4.49 | -4 |
| 4.99 | -3 |
| 5.49 | -2 |
| 6.49 | -1 |
| 7.49 | 0 |
| 9.49 | 0 |